Enthalpies of homolysis (calculated, gas phase, 298.15 K, ±2 kJ/mol)

**CC(C)(C)CNS(=O)(=O)c1cccc(Br)c1**

bond: radicals formed; enthalpy of homolysis (kJ/mol)
C-H: CC(C)(C)CNS(=O)(=O)c1[c]c(Br)ccc1 + [H] (hydrogen atom); 482.4
C-H: CC(C)(C)CNS(=O)(=O)c1[c]ccc(Br)c1 + [H] (hydrogen atom); 480.7
C-H: CC(C)(C)CNS(=O)(=O)c1cc[c]c(Br)c1 + [H] (hydrogen atom); 478.6
C-H: CC(C)(C)CNS(=O)(=O)c1c[c]cc(Br)c1 + [H] (hydrogen atom); 473.6
C-H: [CH2]C(C)(C)CNS(=O)(=O)c1cccc(Br)c1 + [H] (hydrogen atom); 425.9
N-H: CC(C)(C)C[N]S(=O)(=O)c1cccc(Br)c1 + [H] (hydrogen atom); 420.9
C-H: CC(C)(C)[CH]NS(=O)(=O)c1cccc(Br)c1 + [H] (hydrogen atom); 397.8
C-N: [CH2]C(C)(C)C + [NH]S(=O)(=O)c1cccc(Br)c1; 383.3
C-C: [CH3] (methyl radical) + C[C](C)CNS(=O)(=O)c1cccc(Br)c1; 368.4
C-S: CC(C)(C)CN[S](=O)=O + Brc1c[c]ccc1; 353.0
C-C: C[C](C)C (tert-butyl radical) + [CH2]NS(=O)(=O)c1cccc(Br)c1; 350.1
C-Br: CC(C)(C)CNS(=O)(=O)c1c[c]ccc1 + [Br] (bromine atom); 341.8
N-S: CC(C)(C)C[NH] + O=[S](=O)c1cccc(Br)c1; 313.8

**FC(F)(F)n1ccnn1**

C-F: [F] (fluorine atom) + F[C](F)n1ccnn1; 528.9
C-H: FC(F)(F)n1[c]cnn1 + [H] (hydrogen atom); 512.6
C-H: FC(F)(F)n1c[c]nn1 + [H] (hydrogen atom); 504.9
C-N: F[C](F)F + C1=CN=N[N]1; 407.6

**CCN=C(COC)OC**

C-H: [CH2]CN=C(COC)OC + [H] (hydrogen atom); 429.2
C-H: [CH2]OC(COC)=NCC + [H] (hydrogen atom); 416.4
C-H: [CH2]OCC(=NCC)OC + [H] (hydrogen atom); 405.3
C-O: CCN=[C]COC + C[O] (methoxy radical); 397.5
C-H: C[CH]N=C(COC)OC + [H] (hydrogen atom); 370.7
C-H: CCN=C([CH]OC)OC + [H] (hydrogen atom); 370.4
C-C: CCN=[C]OC + [CH2]OC; 369.1
C-O: CCN=C(C[O])OC + [CH3] (methyl radical); 351.4
C-N: [CH2]C (ethyl radical) + COCC(=[N])OC; 336.1
C-C: [CH3] (methyl radical) + [CH2]N=C(COC)OC; 331.4
C-O: [CH2]C(=NCC)OC + C[O] (methoxy radical); 320.7
C-O: CCN=C([O])COC + [CH3] (methyl radical); 302.7

**NCSCCl**

N-H: [NH]CSCCl + [H] (hydrogen atom); 425.7
C-H: NCS[CH]Cl + [H] (hydrogen atom); 386.5
C-H: N[CH]SCCl + [H] (hydrogen atom); 375.2
C-N: [NH2] (amino radical) + [CH2]SCCl; 339.8
C-Cl: [CH2]SCN + [Cl] (chlorine atom); 317.3
C-S: NC[S] + [CH2]Cl; 299.7
C-S: [CH2]N + [S]CCl; 291.8

**CC(=O)NC=COS(C)(=O)=O**

C-N: CC([NH])=O + [CH]=COS(C)(=O)=O; 477.7
C-H: CC(=O)NC=[C]OS(C)(=O)=O + [H] (hydrogen atom); 476.8
C-H: CC(=O)N[C]=COS(C)(=O)=O + [H] (hydrogen atom); 470.2
C-H: [CH2]S(=O)(=O)OC=CNC(C)=O + [H] (hydrogen atom); 439.3
C-O: [CH]=CNC(C)=O + CS([O])(=O)=O; 420.8
C-H: [CH2]C(=O)NC=COS(C)(=O)=O + [H] (hydrogen atom); 410.1
N-H: CC(=O)[N]C=COS(C)(=O)=O + [H] (hydrogen atom); 401.5
C-C: [CH3] (methyl radical) + CS(=O)(=O)OC=CN[C]=O; 378.9
C-N: C[C]=O (acetyl radical) + CS(=O)(=O)OC=C[NH]; 347.6
C-S: CC(=O)NC=CO[S](=O)=O + [CH3] (methyl radical); 329.3
O-S: CC(=O)NC=C[O] + C[S](=O)=O; 195.1

**OCCc1n[nH]c(C=NO)n1**

C-C: OCCc1n[c][nH]n1 + [CH]=NO; 503.2
C-C: [CH2]CO + ON=Cc1n[c]n[nH]1; 479.9
C-H: OCCc1n[nH]c([C]=NO)n1 + [H] (hydrogen atom); 459.0
O-H: [O]CCc1n[nH]c(C=NO)n1 + [H] (hydrogen atom); 450.2
N-H: OCCC1=N[N]C(C=NO)=N1 + [H] (hydrogen atom); 435.0
C-O: [OH] (hydroxyl radical) + [CH2]Cc1n[nH]c(C=NO)n1; 406.4
C-H: O[CH]Cc1n[nH]c(C=NO)n1 + [H] (hydrogen atom); 399.9
C-H: OC[CH]c1n[nH]c(C=NO)n1 + [H] (hydrogen atom); 389.3
O-H: [O]N=Cc1nc(CCO)n[nH]1 + [H] (hydrogen atom); 355.4
C-C: [CH2]O + [CH2]c1n[nH]c(C=NO)n1; 336.8
N-O: [N]=Cc1nc(CCO)n[nH]1 + [OH] (hydroxyl radical); 275.3